Bond lengths and angles (calculated, isolated molecules, atoms numbered as in the SMILES, hydrogens last)

CN(C)c1cnccc1Br

bond	length (Å)
C1-N2	1.451
N2-C3	1.459
N2-C4	1.407
C4:C5	1.401
C5:N6	1.333
N6:C7	1.332
C7:C8	1.389
C8:C9	1.384
C9-Br10	1.884
C9:C4	1.400

angle	value (degrees)
C1-N2-C3	110.6
C1-N2-C4	115.6
C3-N2-C4	114.2
N2-C4-C5	122.7
N2-C4-C9	121.6
C5-C4-C9	115.7
C4-C5-N6	125.2
C5-N6-C7	117.3
N6-C7-C8	123.2
C7-C8-C9	118.5
C8-C9-Br10	118.5
C8-C9-C4	120.2
Br10-C9-C4	121.3

CN(C)c1cnccc1C(C)(C)C

bond	length (Å)
C1-N2	1.457
N2-C3	1.457
N2-C4	1.437
C4:C5	1.395
C5:N6	1.333
N6:C7	1.333
C7:C8	1.388
C8:C9	1.397
C9-C10	1.527
C10-C11	1.529
C10-C12	1.533
C10-C13	1.533
C9:C4	1.405

angle	value (degrees)
C1-N2-C3	111.0
C1-N2-C4	112.4
C3-N2-C4	112.4
N2-C4-C5	119.1
N2-C4-C9	121.9
C5-C4-C9	119.0
C4-C5-N6	125.3
C5-N6-C7	115.6
N6-C7-C8	123.7
C7-C8-C9	121.0
C8-C9-C10	121.2
C8-C9-C4	115.4
C10-C9-C4	123.5
C9-C10-C11	111.6

CN(C)c1cnccc1C=O

bond	length (Å)
C1-N2	1.460
N2-C3	1.452
N2-C4	1.408
C4:C5	1.401
C5:N6	1.333
N6:C7	1.336
C7:C8	1.386
C8:C9	1.390
C9-C10	1.485
C10=O11	1.211
C9:C4	1.403

angle	value (degrees)
C1-N2-C3	110.7
C1-N2-C4	114.4
C3-N2-C4	116.0
N2-C4-C5	123.1
N2-C4-C9	119.9
C5-C4-C9	117.0
C4-C5-N6	124.1
C5-N6-C7	117.9
N6-C7-C8	122.9
C7-C8-C9	119.1
C8-C9-C10	119.2
C8-C9-C4	118.9
C10-C9-C4	121.7
C9-C10-O11	123.2

CN(C)c1cnccc1Cl

bond	length (Å)
C1-N2	1.459
N2-C3	1.451
N2-C4	1.405
C4:C5	1.401
C5:N6	1.334
N6:C7	1.332
C7:C8	1.389
C8:C9	1.384
C9-Cl10	1.725
C9:C4	1.401

angle	value (degrees)
C1-N2-C3	110.8
C1-N2-C4	114.5
C3-N2-C4	115.6
N2-C4-C5	122.9
N2-C4-C9	121.4
C5-C4-C9	115.7
C4-C5-N6	125.2
C5-N6-C7	117.3
N6-C7-C8	123.2
C7-C8-C9	118.6
C8-C9-Cl10	118.8
C8-C9-C4	120.1
Cl10-C9-C4	121.1

CN(C)c1cnccc1O

bond	length (Å)
C1-N2	1.457
N2-C3	1.463
N2-C4	1.430
C4:C5	1.388
C5:N6	1.337
N6:C7	1.336
C7:C8	1.388
C8:C9	1.387
C9-O10	1.345
C9:C4	1.398

angle	value (degrees)
C1-N2-C3	111.2
C1-N2-C4	114.0
C3-N2-C4	111.5
N2-C4-C5	125.7
N2-C4-C9	116.2
C5-C4-C9	118.1
C4-C5-N6	124.0
C5-N6-C7	116.6
N6-C7-C8	124.6
C7-C8-C9	117.8
C8-C9-O10	121.4
C8-C9-C4	119.0
O10-C9-C4	119.6

COC(=O)c1ccncc1C

bond	length (Å)
C1-O2	1.432
O2-C3	1.342
C3=O4	1.206
C3-C5	1.491
C5:C6	1.394
C6:C7	1.385
C7:N8	1.335
N8:C9	1.331
C9:C10	1.398
C10-C11	1.500
C10:C5	1.401

angle	value (degrees)
C1-O2-C3	114.3
O2-C3-O4	122.9
O2-C3-C5	112.0
O4-C3-C5	125.1
C3-C5-C6	119.9
C3-C5-C10	121.2
C6-C5-C10	118.9
C5-C6-C7	119.3
C6-C7-N8	123.1
C7-N8-C9	116.9
N8-C9-C10	125.5
C9-C10-C11	118.7
C9-C10-C5	116.3
C11-C10-C5	124.9